Calculated positions (bohr), displacements from the relaxed shape (bohr), forces (hartree/bohr, ±0.00018) and work on the way back, half of force times distance (hartree), distorted molecules. Atoms in the order of the SMILES, hydrogens last

COC(=O)CN(C)/C=C/C(F)(F)F:

| atom | x (bohr) | y (bohr) | z (bohr) | dx (bohr) | dy (bohr) | dz (bohr) | Fx (hartree/bohr) | Fy (hartree/bohr) | Fz (hartree/bohr) | work (hartree) |
| --- | --- | --- | --- | --- | --- | --- | --- | --- | --- | --- |
| C1 | -1.915 | -7.035 | 2.304 | -0.008 | -0.013 | 0.222 | -0.0280 | 0.0497 | -0.1396 | 0.0157 |
| O2 | -0.760 | -4.747 | 2.995 | -0.039 | 0.035 | -0.049 | 0.0182 | -0.0059 | 0.0418 | 0.0015 |
| C3 | -0.996 | -2.728 | 1.597 | 0.021 | 0.006 | 0.007 | -0.0457 | -0.0050 | -0.0746 | 0.0008 |
| O4 | -2.201 | -2.752 | -0.452 | -0.020 | -0.055 | -0.092 | 0.0333 | 0.0078 | 0.0539 | 0.0030 |
| C5 | 0.269 | -0.418 | 2.688 | -0.047 | 0.053 | -0.064 | 0.0271 | -0.0389 | 0.0769 | 0.0041 |
| N6 | 0.168 | 1.730 | 1.300 | 0.058 | -0.062 | 0.029 | -0.0452 | 0.0810 | -0.0520 | 0.0046 |
| C7 | -2.331 | 2.986 | 1.119 | 0.009 | -0.014 | -0.028 | 0.0400 | -0.0123 | 0.0200 | 0.0000 |
| C8 | 1.694 | 2.196 | -0.750 | -0.016 | 0.142 | -0.007 | 0.0374 | -0.0472 | 0.0107 | 0.0037 |
| C9 | 1.441 | 3.607 | -2.830 | 0.089 | 0.054 | -0.073 | -0.0477 | -0.0033 | 0.0404 | 0.0037 |
| C10 | 3.318 | 3.710 | -4.767 | 0.013 | -0.102 | -0.032 | -0.0406 | 0.1106 | 0.0105 | 0.0061 |
| F11 | 2.456 | 3.179 | -6.954 | 0.040 | -0.011 | 0.079 | -0.0192 | -0.0194 | -0.0545 | 0.0024 |
| F12 | 4.264 | 6.212 | -5.009 | 0.117 | 0.009 | -0.063 | -0.0171 | 0.0010 | -0.0022 | 0.0009 |
| F13 | 5.240 | 2.566 | -4.254 | -0.101 | 0.206 | 0.063 | 0.1094 | -0.0904 | 0.0214 | 0.0142 |
| H14 | -1.509 | -8.497 | 3.404 | -0.038 | 0.000 | -0.030 | 0.0179 | -0.0494 | 0.0597 | 0.0012 |
| H15 | -1.105 | -7.573 | 0.240 | 0.046 | -0.092 | 0.009 | -0.0187 | 0.0103 | 0.0454 | 0.0007 |
| H16 | -3.986 | -6.714 | 1.907 | -0.052 | 0.027 | -0.027 | 0.0216 | -0.0063 | 0.0119 | 0.0008 |
| H17 | 2.338 | -0.815 | 3.032 | 0.039 | 0.145 | 0.019 | -0.0205 | -0.0061 | -0.0017 | 0.0009 |
| H18 | -0.556 | -0.122 | 4.788 | -0.082 | 0.040 | 0.159 | 0.0159 | -0.0053 | -0.0474 | 0.0045 |
| H19 | -3.526 | 2.205 | -0.216 | -0.017 | -0.011 | 0.148 | -0.0187 | -0.0157 | -0.0356 | 0.0024 |
| H20 | -3.192 | 2.687 | 2.854 | 0.108 | -0.050 | -0.091 | -0.0185 | -0.0033 | 0.0358 | 0.0025 |
| H21 | -2.097 | 4.946 | 0.917 | -0.010 | -0.073 | 0.083 | 0.0047 | 0.0254 | -0.0084 | 0.0013 |
| H22 | 3.367 | 0.958 | -0.603 | -0.071 | -0.013 | -0.008 | -0.0022 | 0.0118 | -0.0027 | 0.0000 |
| H23 | -0.351 | 4.497 | -3.086 | -0.007 | -0.145 | -0.024 | -0.0035 | 0.0107 | -0.0095 | 0.0006 |

Sum of the work: 0.0757 hartree. Energy above the relaxed shape: 0.0746 hartree

NC[C@H]1C=C[C@@H](c2ccncc2)C=C1:

| atom | x (bohr) | y (bohr) | z (bohr) | dx (bohr) | dy (bohr) | dz (bohr) | Fx (hartree/bohr) | Fy (hartree/bohr) | Fz (hartree/bohr) | work (hartree) |
| --- | --- | --- | --- | --- | --- | --- | --- | --- | --- | --- |
| N1 | -4.109 | -3.278 | -1.753 | 0.296 | -0.128 | -0.024 | -0.1807 | 0.1310 | 0.0154 | 0.0353 |
| C2 | -4.686 | -3.543 | 0.793 | 0.186 | 0.093 | -0.142 | -0.0838 | -0.0636 | 0.0823 | 0.0166 |
| C3 | -2.850 | -2.413 | 2.826 | 0.175 | -0.034 | 0.015 | -0.0920 | 0.0318 | -0.0230 | 0.0088 |
| C4 | -0.557 | -3.479 | 2.327 | -0.170 | -0.152 | -0.104 | 0.1244 | 0.0116 | -0.0026 | 0.0113 |
| C5 | 1.445 | -1.805 | 1.962 | -0.161 | 0.044 | -0.038 | 0.0359 | -0.1799 | 0.0067 | 0.0070 |
| C6 | 1.235 | 0.716 | 2.158 | -0.239 | -0.272 | 0.281 | 0.1844 | 0.1143 | -0.0537 | 0.0451 |
| C7 | 2.373 | 1.940 | -0.636 | -0.243 | -0.018 | -0.072 | 0.1020 | 0.0142 | 0.1272 | 0.0171 |
| C8 | 1.680 | 1.340 | -2.847 | 0.110 | 0.007 | 0.049 | -0.1240 | -0.0688 | -0.0433 | 0.0081 |
| C9 | 2.658 | 2.239 | -4.978 | -0.016 | -0.021 | 0.108 | 0.0595 | 0.0480 | -0.1302 | 0.0080 |
| N10 | 4.789 | 3.684 | -5.254 | 0.071 | -0.059 | -0.140 | -0.0352 | 0.0015 | 0.0837 | 0.0072 |
| C11 | 5.612 | 4.390 | -2.693 | -0.101 | 0.057 | 0.182 | 0.0590 | 0.0072 | -0.1531 | 0.0167 |
| C12 | 4.758 | 3.258 | -0.690 | 0.016 | -0.241 | -0.113 | -0.0236 | 0.0246 | 0.1035 | 0.0090 |
| C13 | -0.948 | 1.850 | 2.199 | 0.237 | -0.088 | 0.000 | -0.2429 | 0.0610 | 0.0673 | 0.0315 |
| C14 | -3.073 | 0.370 | 3.041 | 0.091 | -0.071 | 0.408 | 0.0663 | 0.0505 | -0.0736 | 0.0138 |
| H15 | -4.348 | -1.179 | -1.805 | 0.112 | 0.089 | 0.268 | 0.0212 | -0.0578 | -0.0228 | 0.0044 |
| H16 | -2.543 | -3.774 | -1.986 | 0.105 | -0.035 | 0.220 | 0.1704 | -0.0431 | -0.0350 | -0.0059 |
| H17 | -6.816 | -2.688 | 1.376 | -0.029 | 0.322 | 0.002 | 0.0542 | -0.0247 | -0.0236 | 0.0048 |
| H18 | -4.857 | -5.910 | 1.286 | -0.031 | -0.234 | 0.055 | 0.0044 | 0.0650 | -0.0103 | 0.0080 |
| H19 | -3.657 | -2.832 | 4.525 | 0.005 | 0.117 | -0.175 | -0.0215 | -0.0391 | 0.0513 | 0.0068 |
| H20 | -0.413 | -5.551 | 2.409 | -0.291 | -0.192 | -0.093 | 0.0067 | 0.0125 | -0.0065 | 0.0019 |
| H21 | 3.517 | -2.636 | 1.666 | 0.062 | 0.047 | -0.063 | -0.0493 | 0.0187 | 0.0048 | 0.0012 |
| H22 | 2.670 | 1.796 | 3.473 | 0.040 | 0.036 | 0.061 | -0.0186 | -0.0280 | -0.0172 | 0.0014 |
| H23 | -0.085 | 0.190 | -2.866 | 0.001 | 0.051 | 0.135 | 0.0113 | 0.0057 | -0.0128 | 0.0007 |
| H24 | 1.911 | 2.058 | -6.995 | 0.028 | 0.268 | -0.082 | -0.0029 | -0.0156 | 0.0368 | 0.0036 |
| H25 | 7.400 | 5.538 | -3.015 | 0.031 | 0.005 | -0.100 | -0.0266 | -0.0126 | 0.0242 | 0.0017 |
| H26 | 5.726 | 4.119 | 0.992 | 0.083 | 0.069 | -0.181 | -0.0157 | -0.0223 | -0.0032 | 0.0011 |
| H27 | -1.424 | 4.007 | 2.157 | 0.024 | 0.043 | 0.079 | 0.0242 | -0.0422 | -0.0029 | 0.0007 |
| H28 | -4.914 | 1.215 | 2.860 | 0.105 | -0.071 | 0.003 | -0.0068 | 0.0001 | 0.0106 | 0.0003 |

Sum of the work: 0.2663 hartree. Energy above the relaxed shape: 0.2667 hartree

O=C(Cl)CBr:

| atom | x (bohr) | y (bohr) | z (bohr) | dx (bohr) | dy (bohr) | dz (bohr) | Fx (hartree/bohr) | Fy (hartree/bohr) | Fz (hartree/bohr) | work (hartree) |
| --- | --- | --- | --- | --- | --- | --- | --- | --- | --- | --- |
| O1 | 1.504 | -0.771 | -3.149 | -0.105 | -0.037 | -0.027 | -0.0012 | 0.0045 | 0.0125 | 0.0002 |
| C2 | 1.106 | -0.624 | -0.956 | -0.102 | 0.048 | -0.036 | 0.0033 | -0.0229 | 0.0123 | 0.0009 |
| Cl3 | 2.954 | -2.470 | 1.386 | -0.009 | 0.061 | 0.148 | -0.0051 | 0.0082 | -0.0145 | 0.0008 |
| C4 | -0.906 | 0.828 | 0.460 | -0.151 | -0.119 | 0.110 | 0.0003 | 0.0542 | -0.0670 | 0.0069 |
| Br5 | -3.654 | -1.271 | 1.458 | -0.127 | -0.105 | 0.013 | 0.0027 | 0.0027 | 0.0016 | 0.0003 |
| H6 | -1.530 | 2.422 | -1.110 | -0.033 | 0.133 | -0.102 | 0.0059 | -0.0427 | 0.0425 | 0.0051 |
| H7 | 0.028 | 1.865 | 1.943 | 0.027 | 0.000 | -0.073 | -0.0058 | -0.0040 | 0.0126 | 0.0005 |

Sum of the work: 0.0148 hartree. Energy above the relaxed shape: 0.0163 hartree

N#C[C@@H]1C[C@@H]1c1ccc(F)cc1:

| atom | x (bohr) | y (bohr) | z (bohr) | dx (bohr) | dy (bohr) | dz (bohr) | Fx (hartree/bohr) | Fy (hartree/bohr) | Fz (hartree/bohr) | work (hartree) |
| --- | --- | --- | --- | --- | --- | --- | --- | --- | --- | --- |
| N1 | -4.627 | -2.064 | -3.534 | -0.027 | -0.044 | 0.030 | -0.0965 | 0.0533 | -0.0572 | 0.0007 |
| C2 | -2.981 | -2.980 | -2.615 | -0.036 | 0.051 | -0.063 | 0.1061 | -0.0532 | 0.0707 | 0.0055 |
| C3 | -0.870 | -4.148 | -1.289 | 0.000 | 0.135 | 0.034 | 0.0093 | -0.0517 | -0.0532 | 0.0044 |
| C4 | -0.681 | -4.292 | 1.471 | 0.111 | 0.041 | -0.063 | -0.0420 | -0.0054 | 0.0458 | 0.0039 |
| C5 | 1.138 | -2.674 | 0.113 | 0.089 | 0.044 | -0.014 | -0.0230 | -0.0221 | -0.0009 | 0.0015 |
| C6 | 0.858 | -0.005 | 0.196 | 0.007 | -0.093 | -0.007 | 0.0103 | 0.1021 | 0.0049 | 0.0047 |
| C7 | 1.083 | 1.568 | -2.087 | 0.050 | 0.066 | -0.071 | -0.0029 | -0.0969 | 0.0197 | 0.0040 |
| C8 | 1.019 | 4.043 | -1.986 | 0.099 | -0.079 | -0.028 | -0.0199 | 0.0998 | 0.0044 | 0.0050 |
| C9 | 0.556 | 5.251 | 0.414 | -0.074 | -0.054 | 0.060 | 0.0175 | 0.0490 | -0.0456 | 0.0033 |
| F10 | 0.520 | 7.911 | 0.488 | 0.004 | 0.073 | 0.061 | -0.0020 | -0.0371 | -0.0084 | 0.0016 |
| C11 | 0.387 | 4.063 | 2.618 | -0.058 | 0.092 | 0.025 | 0.0096 | -0.0537 | -0.0218 | 0.0030 |
| C12 | 0.646 | 1.407 | 2.457 | 0.094 | 0.059 | -0.039 | -0.0180 | -0.0527 | 0.0370 | 0.0031 |
| H13 | -0.205 | -5.952 | -2.330 | -0.030 | -0.030 | -0.011 | -0.0101 | 0.0356 | 0.0167 | 0.0005 |
| H14 | -0.181 | -6.058 | 2.400 | -0.048 | -0.006 | -0.006 | 0.0070 | 0.0033 | -0.0098 | 0.0001 |
| H15 | -2.327 | -3.474 | 2.509 | -0.001 | -0.091 | 0.022 | 0.0208 | 0.0022 | -0.0101 | 0.0002 |
| H16 | 2.952 | -3.454 | -0.038 | 0.001 | 0.003 | -0.027 | 0.0243 | -0.0064 | -0.0050 | -0.0001 |
| H17 | 1.194 | 0.449 | -3.808 | -0.041 | -0.094 | 0.001 | 0.0030 | 0.0105 | -0.0031 | 0.0006 |
| H18 | 1.017 | 5.374 | -3.662 | -0.017 | 0.135 | -0.002 | 0.0038 | -0.0233 | 0.0209 | 0.0016 |
| H19 | 0.254 | 5.018 | 4.298 | 0.039 | 0.045 | -0.057 | -0.0059 | 0.0192 | 0.0373 | 0.0007 |
| H20 | 0.409 | 0.227 | 4.352 | 0.002 | -0.043 | 0.127 | 0.0085 | 0.0274 | -0.0422 | 0.0033 |

Sum of the work: 0.0477 hartree. Energy above the relaxed shape: 0.0480 hartree

CP(C)CC(=O)C[C@@H](O)S:

| atom | x (bohr) | y (bohr) | z (bohr) | dx (bohr) | dy (bohr) | dz (bohr) | Fx (hartree/bohr) | Fy (hartree/bohr) | Fz (hartree/bohr) | work (hartree) |
| --- | --- | --- | --- | --- | --- | --- | --- | --- | --- | --- |
| C1 | -5.057 | -3.298 | 1.840 | 0.000 | 0.000 | 0.000 | 0.0002 | 0.0000 | 0.0001 | 0.0000 |
| P2 | -3.076 | -0.874 | 0.346 | 0.000 | 0.000 | 0.000 | 0.0000 | -0.0002 | -0.0001 | 0.0000 |
| C3 | -2.372 | -2.462 | -2.650 | 0.000 | 0.000 | 0.000 | -0.0006 | -0.0003 | 0.0000 | 0.0000 |
| C4 | -0.083 | -1.605 | 2.063 | 0.000 | 0.000 | 0.000 | -0.0001 | 0.0000 | 0.0001 | 0.0000 |
| C5 | 2.060 | -0.169 | 0.905 | 0.000 | 0.000 | 0.000 | -0.0002 | 0.0005 | -0.0001 | 0.0000 |
| O6 | 3.559 | -1.196 | -0.505 | 0.000 | 0.000 | 0.000 | 0.0004 | -0.0002 | -0.0004 | 0.0000 |
| C7 | 2.265 | 2.620 | 1.540 | 0.000 | 0.000 | 0.000 | 0.0001 | 0.0001 | 0.0003 | 0.0000 |
| C8 | 3.383 | 4.214 | -0.585 | 0.000 | 0.000 | 0.000 | -0.0009 | -0.0006 | 0.0009 | 0.0000 |
| O9 | 5.770 | 3.401 | -1.337 | 0.000 | 0.000 | 0.000 | -0.0001 | 0.0008 | -0.0005 | 0.0000 |
| S10 | 1.065 | 4.244 | -3.182 | 0.000 | 0.000 | 0.000 | -0.0752 | -0.0636 | 0.0802 | 0.0000 |
| H11 | -5.393 | -2.809 | 3.810 | 0.000 | 0.000 | 0.000 | 0.0000 | 0.0001 | 0.0000 | 0.0000 |
| H12 | -6.878 | -3.349 | 0.880 | 0.000 | 0.000 | 0.000 | -0.0001 | 0.0000 | 0.0000 | 0.0000 |
| H13 | -4.195 | -5.167 | 1.740 | 0.000 | 0.000 | 0.000 | 0.0001 | 0.0000 | 0.0000 | 0.0000 |
| H14 | -1.685 | -4.383 | -2.360 | 0.000 | 0.000 | 0.000 | -0.0001 | 0.0000 | 0.0000 | 0.0000 |
| H15 | -4.092 | -2.521 | -3.783 | 0.000 | 0.000 | 0.000 | 0.0003 | 0.0001 | 0.0002 | 0.0000 |
| H16 | -0.957 | -1.387 | -3.685 | 0.000 | 0.000 | 0.000 | 0.0002 | 0.0002 | -0.0002 | 0.0000 |
| H17 | 0.323 | -3.623 | 1.985 | 0.000 | 0.000 | 0.000 | 0.0000 | 0.0001 | 0.0000 | 0.0000 |
| H18 | -0.368 | -1.005 | 4.017 | 0.000 | 0.000 | 0.000 | 0.0000 | 0.0000 | 0.0001 | 0.0000 |
| H19 | 3.511 | 2.765 | 3.182 | 0.000 | 0.000 | 0.000 | 0.0001 | -0.0001 | 0.0003 | 0.0000 |
| H20 | 0.416 | 3.348 | 2.089 | 0.000 | 0.000 | 0.000 | 0.0001 | 0.0000 | -0.0001 | 0.0000 |
| H21 | 3.597 | 6.155 | 0.053 | 0.000 | 0.000 | 0.000 | -0.0001 | -0.0001 | -0.0001 | 0.0000 |
| H22 | 5.634 | 1.595 | -1.594 | 0.000 | 0.000 | 0.000 | 0.0000 | -0.0007 | 0.0000 | 0.0000 |
| H23 | 2.391 | 5.353 | -4.581 | -0.181 | -0.151 | 0.191 | 0.0760 | 0.0638 | -0.0808 | 0.0194 |

Sum of the work: 0.0194 hartree. Energy above the relaxed shape: 0.0168 hartree